## Bonds broken and formed (calculated, gas phase, 298.15 K, bond dissociation enthalpies in kJ/mol, ±2 kJ/mol)

CCOc1ccccn1 + chlorine (ClCl) → ClCOc1ccccn1 + chloromethane (CCl): ΔH -79.8 kJ/mol
  broken: C-C in CCOc1ccccn1 373.9, Cl-Cl in chlorine (ClCl) 242.0
  formed: C-Cl in ClCOc1ccccn1 346.0, C-Cl in chloromethane (CCl) 349.7